**Conformers, computed (gas phase, atoms numbered as in the SMILES, hydrogens last, ±0.1 kcal/mol)**

Cc1ccncc1S(C)(=O)=O

conformer: shape; relative energy (kcal/mol)
1: C6-C7-S8-C9 -101°; 0.00
2: C6-C7-S8-C9 1°; 1.64

C=C[C@H]1C[C@H](C(=O)OC)CCC1=O

conformer: shape | relative energy (kcal/mol)
1: C1-C2-C3-C4 108°; C4-C5-C6-O7 -130°; C5-C6-O8-C9 179° | 0.00
2: C1-C2-C3-C4 105°; C4-C5-C6-O7 3°; C5-C6-O8-C9 -179° | 0.06
3: C1-C2-C3-C4 5°; C4-C5-C6-O7 -104°; C5-C6-O8-C9 -178° | 0.88
4: C1-C2-C3-C4 -143°; C4-C5-C6-O7 -106°; C5-C6-O8-C9 -178° | 1.02
5: C1-C2-C3-C4 5°; C4-C5-C6-O7 -18°; C5-C6-O8-C9 178° | 1.12

C=C[C@H]1C[C@@H](C(=O)OC)CCC1=O

1: C1-C2-C3-C4 110°; C4-C5-C6-O7 19°; C5-C6-O8-C9 -178° | 0.00
2: C1-C2-C3-C4 5°; C4-C5-C6-O7 17°; C5-C6-O8-C9 -178° | 0.23
3: C1-C2-C3-C4 6°; C4-C5-C6-O7 104°; C5-C6-O8-C9 177° | 0.28
4: C1-C2-C3-C4 110°; C4-C5-C6-O7 -119°; C5-C6-O8-C9 -180° | 0.53
5: C1-C2-C3-C4 5°; C4-C5-C6-O7 -119°; C5-C6-O8-C9 -180° | 0.90

Cc1ccc([C@H](NS)C(=O)O)cc1

1: C4-C5-C6-N7 -115°; C5-C6-N7-S8 58°; C6-N7-S8-H21 -61°; C5-C6-C9-O10 92°; C6-C9-O11-H22 176° | 0.00
2: C4-C5-C6-N7 -108°; C5-C6-N7-S8 175°; C6-N7-S8-H21 66°; C5-C6-C9-O10 -89°; C6-C9-O11-H22 -178° | 1.90
3: C4-C5-C6-N7 54°; C5-C6-N7-S8 174°; C6-N7-S8-H21 -63°; C5-C6-C9-O10 87°; C6-C9-O11-H22 176° | 2.18
4: C4-C5-C6-N7 46°; C5-C6-N7-S8 177°; C6-N7-S8-H21 -60°; C5-C6-C9-O10 -96°; C6-C9-O11-H22 -178° | 2.33
5: C4-C5-C6-N7 97°; C5-C6-N7-S8 -55°; C6-N7-S8-H21 -65°; C5-C6-C9-O10 121°; C6-C9-O11-H22 -178° | 2.48

C1C[C@H]2CNCO[C@H]2CO1

conformer: shape; relative energy (kcal/mol)
1: differs in other angles; 0.00
2: differs in other angles; 0.67
3: differs in other angles; 2.65
4: differs in other angles; 3.52

C=C(CO/C=C/C(=O)O)C(C)C

conformer: shape | relative energy (kcal/mol)
1: C1-C2-C3-O4 131°; C2-C3-O4-C5 178°; C3-O4-C5-C6 0°; C5-C6-C7-O8 0°; C6-C7-O9-H19 180° | 0.00
2: C1-C2-C3-O4 143°; C2-C3-O4-C5 -72°; C3-O4-C5-C6 1°; C5-C6-C7-O8 1°; C6-C7-O9-H19 180° | 0.06
3: C1-C2-C3-O4 131°; C2-C3-O4-C5 178°; C3-O4-C5-C6 1°; C5-C6-C7-O8 180°; C6-C7-O9-H19 180° | 0.33
4: C1-C2-C3-O4 0°; C2-C3-O4-C5 -180°; C3-O4-C5-C6 0°; C5-C6-C7-O8 0°; C6-C7-O9-H19 180° | 0.98
5: C1-C2-C3-O4 -11°; C2-C3-O4-C5 -80°; C3-O4-C5-C6 3°; C5-C6-C7-O8 1°; C6-C7-O9-H19 180° | 1.00